Distorted molecules: calculated positions (Å) and forces (eV/Å, ±0.009); atoms in the order of the SMILES, hydrogens last

CS(=O)(=O)C[C@@H](O)COO:

Energy above the relaxed shape: 0.413 eV

20
positions, forces
C 1.977 -1.484 0.322 -0.214 -0.281 -3.419
S 0.326 -1.893 0.714 0.090 1.140 -0.410
O 0.362 -2.498 1.982 -0.149 -0.923 1.644
O -0.270 -2.575 -0.391 -0.169 -0.475 -0.657
C -0.495 -0.338 0.847 2.247 1.671 -1.334
C -0.785 0.286 -0.541 -1.390 0.338 1.374
O -1.824 -0.390 -1.201 -0.247 0.713 -0.015
C -1.246 1.764 -0.386 -1.056 -2.283 -0.012
O -0.322 2.527 0.268 1.541 0.798 -0.120
O 0.869 2.560 -0.664 -0.736 1.699 0.525
H 2.434 -0.913 1.061 0.663 0.759 1.450
H 2.485 -2.442 0.135 -0.147 0.390 0.229
H 1.986 -0.894 -0.655 -0.018 -0.791 1.236
H 0.159 0.372 1.415 -0.549 -0.726 -0.229
H -1.386 -0.513 1.341 -1.792 -0.388 1.159
H 0.094 0.293 -1.111 1.365 -0.054 -0.953
H -1.579 -1.310 -1.229 0.156 -0.643 -0.084
H -2.147 1.768 0.236 0.154 0.114 0.133
H -1.538 2.122 -1.355 0.095 0.425 -0.580
H 0.880 3.550 -0.780 0.158 -1.483 0.066

CC(=O)NC[C@@H](OC(C)=O)c1ccncc1:

Energy above the relaxed shape: 0.518 eV

30
positions, forces
C -0.579 -3.189 1.000 -0.057 -0.318 -0.107
C -0.758 -1.749 1.429 -0.528 -0.822 -2.781
O -0.373 -1.354 2.469 1.000 1.083 3.095
N -1.338 -0.930 0.500 -0.241 -2.447 -2.133
C -1.451 0.464 0.648 -1.268 1.026 0.852
C -0.285 1.251 0.097 0.773 1.074 0.885
O 0.935 0.853 0.767 -0.181 -0.148 -0.078
C 1.094 1.321 2.018 -1.843 1.615 1.273
C 2.220 0.654 2.742 0.262 -0.717 -1.052
O 0.336 2.172 2.514 1.683 -1.741 -1.089
C -0.094 1.013 -1.341 2.140 -2.123 -0.957
C -0.877 1.650 -2.245 -1.714 1.279 -1.057
C -0.762 1.392 -3.623 0.335 -0.876 -0.108
N 0.104 0.474 -4.083 -1.033 1.318 -0.806
C 0.890 -0.118 -3.208 0.993 -1.534 -0.682
C 0.861 0.040 -1.866 -1.598 2.255 2.183
H -1.205 -3.459 0.140 0.238 0.014 0.246
H -0.831 -3.821 1.855 -0.001 0.061 -0.187
H 0.480 -3.376 0.761 -0.440 0.199 0.038
H -1.531 -1.386 -0.428 0.280 1.050 1.551
H -2.386 0.799 0.157 0.516 -0.015 0.185
H -1.562 0.672 1.727 0.152 0.025 -0.469
H -0.418 2.339 0.289 -0.162 -0.733 -0.072
H 3.067 0.497 2.051 -0.356 0.135 0.309
H 2.526 1.262 3.567 0.048 0.124 0.495
H 1.880 -0.354 3.046 0.051 0.628 0.037
H -1.661 2.349 -1.901 0.594 -0.293 -0.225
H -1.394 1.853 -4.399 0.300 -0.069 0.703
H 1.577 -0.854 -3.623 -0.032 0.165 -0.032
H 1.538 -0.444 -1.187 0.089 -0.217 -0.017

O=CCSSC[N+](=O)[O-]:

Energy above the relaxed shape: 0.942 eV

14
positions, forces
O 0.776 0.746 1.517 -0.383 -0.953 0.786
C 0.665 1.536 0.629 1.922 -0.187 -0.482
C 1.198 1.319 -0.767 -2.674 -2.676 0.858
S 1.777 -0.378 -1.022 0.163 -0.144 -0.232
S 0.111 -1.455 -1.511 0.298 0.229 0.063
C -0.627 -1.760 0.115 1.805 -1.016 -2.254
N -1.520 -0.728 0.489 -6.585 2.016 3.130
O -1.861 0.369 -0.048 2.258 -2.515 0.220
O -2.218 -1.145 1.491 1.806 0.946 -1.726
H 0.367 2.526 0.838 -0.941 1.523 0.165
H 0.366 1.488 -1.418 -0.449 0.204 -0.735
H 1.957 1.945 -1.015 2.273 2.003 -0.529
H 0.173 -1.717 0.835 0.177 -0.412 0.336
H -1.165 -2.734 0.045 0.332 0.982 0.400

CS(=O)(=O)[C@@](N)(C#N)Cc1ccc([N+](=O)[O-])cc1:

Energy above the relaxed shape: 0.386 eV

29
positions, forces
C 0.944 0.872 -1.921 0.033 0.018 0.011
S 1.179 2.110 -0.684 -0.027 0.020 -0.033
O 2.255 1.725 0.185 0.013 0.001 0.003
O 1.208 3.382 -1.344 0.004 -0.026 0.013
C -0.342 2.159 0.394 -0.016 0.010 -0.012
N -0.359 3.438 1.054 0.000 0.005 0.001
C -1.506 2.045 -0.491 0.095 0.008 0.070
N -2.400 1.916 -1.212 -0.078 -0.006 -0.061
C -0.319 1.055 1.463 -0.047 -0.008 0.030
C -0.286 -0.362 0.960 -0.027 -0.026 -0.030
C 0.905 -1.089 0.988 0.026 0.029 0.030
C 0.956 -2.390 0.508 -0.059 -0.083 -0.046
C -0.206 -2.952 -0.001 -0.388 0.481 0.101
N -0.160 -4.324 -0.522 -6.565 3.673 0.006
O 0.833 -4.851 -0.510 7.925 -4.138 0.123
O -1.203 -4.805 -0.936 -0.993 -0.016 -0.226
C -1.410 -2.266 -0.027 0.035 0.013 0.009
C -1.443 -0.967 0.462 0.017 0.039 0.021
H 0.086 1.141 -2.529 -0.018 0.004 -0.005
H 1.857 0.907 -2.513 0.000 -0.002 -0.006
H 0.825 -0.101 -1.456 -0.008 -0.013 0.010
H 0.434 3.508 1.681 -0.002 -0.003 0.002
H -0.285 4.188 0.376 0.004 -0.001 0.002
H 0.558 1.246 2.080 0.021 0.007 0.010
H -1.207 1.222 2.076 0.030 -0.006 -0.022
H 1.803 -0.624 1.371 -0.005 0.004 -0.008
H 1.868 -2.965 0.519 0.013 0.017 0.008
H -2.291 -2.748 -0.420 0.021 -0.007 0.002
H -2.376 -0.421 0.449 -0.002 0.007 -0.002